# Isomers, calculated (isolated molecules, 298.15 K)

## C17H21N3O3S (±4 kJ/mol)

isomer                                                             enthalpy above the lowest of these (kJ/mol)
O=C(N[C@@H]1COC[C@@]23OCC[C@@H]2C[C@@H]13)c1cnnc2c1CSCC2           81
Cc1cccc(C(=O)C[C@@]2(C#N)NC[C@@H]3[C@@H](C[C@@H]3S(C)(=O)=O)N2)c1  44
C=C[C@@H](C(=C)c1nc(CSC)c(C#N)o1)N(C(=O)O)C1CCCC1                  11
CCO[C@@H]1CCC[C@@H](C(=O)Nc2cc(/N=C/c3ccsn3)co2)C1                 0

## C8H14Si (±0.8 kJ/mol)

isomer                            enthalpy above the lowest of these (kJ/mol)
C=C(C)/C=C\[C@@H]1C[C@@H]1[SiH3]  16
C=C(C)/C=C\[C@@H]1C[C@H]1[SiH3]   12
C=C(C)/C=C/[C@@H]1C[C@H]1[SiH3]   2
C=C(C)/C=C/[C@@H]1C[C@@H]1[SiH3]  0

## C4H7BrO2S2 (±1.7 kJ/mol)

isomer                enthalpy above the lowest of these (kJ/mol)
C[S@@](=O)CC(=S)OCBr  156
C[S@@](=O)CC(=O)SCBr  105
COC(=O)CSSCBr         15
CC(=O)OCSSCBr         0

## C8H16N2Si (±2 kJ/mol)

isomer                        enthalpy above the lowest of these (kJ/mol)
C=CC[C@@](N)(C#N)[Si](C)(C)C  21
C/N=C(/CC#N)C[Si](C)(C)C      0